**Computed conformers (isolated molecules, atoms numbered as in the SMILES, hydrogens last, from a machine-learned potential, ±0.1 kcal/mol)**

NC(=O)[C@@]12CCSC[C@H]1CNCN2:

conformer  shape                                                                                                                                                      relative energy (kcal/mol)
1          H14-N1-C2-O3 -170°; N1-C2-C4-C5 80°; C2 on C4 axial; N13 on C4 equatorial; C10 on C9 equatorial; C2 on C4 axial; C5 on C4 equatorial; C8 on C9 equatorial  0.00
2          H14-N1-C2-O3 -13°; N1-C2-C4-C5 85°                                                                                                                         5.48
3          H14-N1-C2-O3 -162°; N1-C2-C4-C5 154°; hydrogen bond N1-H···N11 1.98 Å                                                                                      7.02
4          H14-N1-C2-O3 11°; N1-C2-C4-C5 175°; hydrogen bond N1-H···N11 2.02 Å                                                                                        8.63

NC(=O)[C@@]12CN[C@H]1CC[C@@H]2C(F)(F)F:

conformer  shape                                                                                      relative energy (kcal/mol)
1          H15-N1-C2-O3 167°; N1-C2-C4-C5 -35°; C9-C10-C11-F12 -178°; hydrogen bond N1-H···N6 2.01 Å  0.00
2          H15-N1-C2-O3 167°; N1-C2-C4-C5 97°; C9-C10-C11-F12 179°; hydrogen bond N6-H···O3 2.29 Å    6.86